## Bond dissociation enthalpies (computed, gas phase, 298.15 K, some bonds left out, ±0.5 kcal/mol)

### CC(C)(C)COCS

bond: radicals formed, bond dissociation enthalpy (kcal/mol)
C-C: [CH3] + C[C](C)COCS, 88.4
C-C: C[C](C)C + [CH2]OCS, 85.7
C-O: [CH2]C(C)(C)C + [O]CS, 87.3
C-O: CC(C)(C)C[O] + [CH2]S, 79.8
C-S: [CH2]OCC(C)(C)C + [SH], 72.4
C-H: [CH2]C(C)(C)COCS + [H], 102.6
C-H: CC(C)(C)[CH]OCS + [H], 96.6
C-H: CC(C)(C)CO[CH]S + [H], 93.9
S-H: CC(C)(C)COC[S] + [H], 87.1

### CC(C)COCC#N

C-C: [CH3] + C[CH]COCC#N, 89.7
C-C: C[CH]C + [CH2]OCC#N, 87.5
C-O: [CH2]C(C)C + N#CC[O], 89.3
C-O: CC(C)C[O] + [CH2]C#N, 75.4
C-C: [CH2]OCC(C)C + [C]#N, 114.0
C-H: [CH2]C(C)COCC#N + [H], 102.1
C-H: C[C](C)COCC#N + [H], 97.6
C-H: CC(C)[CH]OCC#N + [H], 96.9
C-H: CC(C)CO[CH]C#N + [H], 87.9

### CC(C)COCC(=O)O

C-C: [CH3] + C[CH]COCC(=O)O, 89.3
C-C: C[CH]C + [CH2]OCC(=O)O, 86.8
C-O: [CH2]C(C)C + [O]CC(=O)O, 87.6
C-O: CC(C)C[O] + [CH2]C(=O)O, 79.2
C-C: [CH2]OCC(C)C + O=[C]O, 87.0
C-O: CC(C)COC[C]=O + [OH], 108.2
C-H: [CH2]C(C)COCC(=O)O + [H], 101.7
C-H: C[C](C)COCC(=O)O + [H], 97.4
C-H: CC(C)[CH]OCC(=O)O + [H], 96.2
C-H: CC(C)CO[CH]C(=O)O + [H], 87.1

### CC(C)COCC(F)(F)F

C-C: [CH3] + C[CH]COCC(F)(F)F, 89.2
C-C: C[CH]C + [CH2]OCC(F)(F)F, 87.0
C-O: [CH2]C(C)C + [O]CC(F)(F)F, 87.6
C-O: CC(C)C[O] + [CH2]C(F)(F)F, 85.3
C-C: [CH2]OCC(C)C + F[C](F)F, 94.7
C-F: CC(C)COC[C](F)F + [F], 127.3
C-H: [CH2]C(C)COCC(F)(F)F + [H], 102.3
C-H: C[C](C)COCC(F)(F)F + [H], 97.8
C-H: CC(C)[CH]OCC(F)(F)F + [H], 96.6
C-H: CC(C)CO[CH]C(F)(F)F + [H], 95.8

### CC(C)COCC(F)F

C-C: [CH3] + C[CH]COCC(F)F, 89.7
C-C: C[CH]C + [CH2]OCC(F)F, 86.5
C-O: [CH2]C(C)C + [O]CC(F)F, 87.4
C-O: CC(C)C[O] + [CH2]C(F)F, 85.8
C-C: [CH2]OCC(C)C + F[CH]F, 90.6
C-F: CC(C)COC[CH]F + [F], 120.7
C-H: [CH2]C(C)COCC(F)F + [H], 101.8
C-H: C[C](C)COCC(F)F + [H], 97.6
C-H: CC(C)[CH]OCC(F)F + [H], 96.3
C-H: CC(C)CO[CH]C(F)F + [H], 95.4
C-H: CC(C)COC[C](F)F + [H], 102.2

### CC(C)COCC(N)=O

C-C: [CH3] + C[CH]COCC(N)=O, 89.7
C-C: C[CH]C + [CH2]OCC(N)=O, 86.4
C-O: [CH2]C(C)C + NC(=O)C[O], 86.5
C-O: CC(C)C[O] + [CH2]C(N)=O, 83.1
C-C: [CH2]OCC(C)C + N[C]=O, 84.9
C-N: CC(C)COC[C]=O + [NH2], 100.9
C-H: [CH2]C(C)COCC(N)=O + [H], 101.9
C-H: C[C](C)COCC(N)=O + [H], 97.8
C-H: CC(C)[CH]OCC(N)=O + [H], 96.3
C-H: CC(C)CO[CH]C(N)=O + [H], 88.9
N-H: CC(C)COCC([NH])=O + [H], 116.0

### CC(C)COCC1CC1

C-C: [CH3] + C[CH]COCC1CC1, 89.6
C-C: C[CH]C + [CH2]OCC1CC1, 85.4
C-O: [CH2]C(C)C + [O]CC1CC1, 85.9
C-O: CC(C)C[O] + [CH2]C1CC1, 82.9
C-C: [CH2]OCC(C)C + [CH]1CC1, 95.5
C-H: [CH2]C(C)COCC1CC1 + [H], 101.7
C-H: C[C](C)COCC1CC1 + [H], 97.5
C-H: CC(C)[CH]OCC1CC1 + [H], 95.5
C-H: CC(C)CO[CH]C1CC1 + [H], 93.3
C-H: CC(C)COC[C]1CC1 + [H], 107.1
C-H: CC(C)COCC1[CH]C1 + [H], 109.2

### CC(C)COCCN

C-C: [CH3] + C[CH]COCCN, 89.8
C-C: C[CH]C + [CH2]OCCN, 85.7
C-O: [CH2]C(C)C + NCC[O], 86.7
C-O: CC(C)C[O] + [CH2]CN, 87.0
C-C: [CH2]OCC(C)C + [CH2]N, 80.3
C-N: [CH2]COCC(C)C + [NH2], 87.2
C-H: [CH2]C(C)COCCN + [H], 102.0
C-H: C[C](C)COCCN + [H], 98.0
C-H: CC(C)[CH]OCCN + [H], 95.7
C-H: CC(C)CO[CH]CN + [H], 95.5
C-H: CC(C)COC[CH]N + [H], 92.2
N-H: CC(C)COCC[NH] + [H], 100.6